Computed reaction energies (gas phase, 298.15 K, from a machine-learned potential, ±0.6 kcal/mol)

reaction                                                                             reaction enthalpy (kcal/mol)  ΔG (kcal/mol)
CN(C)c1nnco1 + chlorine (ClCl) → CN(C)c1nnc(Cl)o1 + hydrogen chloride (Cl)           -24.8                         -24.4
CN(C)c1nnco1 + chlorine (ClCl) → CN(CCl)c1nnco1 + hydrogen chloride (Cl)             -31.1                         -30.5
CN(C)c1nnco1 + nitric acid (O[N+](=O)[O-]) → CN(C)c1nnc([N+](=O)[O-])o1 + water (O)  -18.5                         -17.6
C=CC1COC(OC)C1 + water (O) → COC1CC(C(C)O)CO1                                        -12.0                         -0.5
C=CC1COC(OC)C1 + hydrogen chloride (Cl) → COC1CC(CCCl)CO1                            -14.3                         -3.4
C=CC1COC(OC)C1 + bromine (BrBr) → COC1CC(C(Br)CBr)CO1                                -29.2                         -17.1
C=CC1COC(OC)C1 + hydrogen bromide (Br) → COC1CC(C(C)Br)CO1                           -19.6                         -8.6
CSC1CCC(C#N)O1 + water (O) → CSC1CCC(C(N)=O)O1                                       -23.4                         -11.8
CSC1CCC(C#N)O1 + chlorine (ClCl) → N#CC1CCC(SCCl)O1 + hydrogen chloride (Cl)         -27.4                         -26.5
CSC1CCC(C#N)O1 + methane (C) → hydrogen cyanide (C#N) + CSC1CCC(C)O1                 3.6                           3.0
CSC1CCC(C#N)O1 + hydrogen peroxide (OO) → CS(=O)C1CCC(C#N)O1 + water (O)             -51.0                         -49.4
O=C1C=CCC(Br)C1 + hydrogen bromide (Br) → O=C1CC(Br)CCC1Br                           -12.6                         -1.5
O=C1C=CCC(Br)C1 + hydrogen ([H][H]) → OC1C=CCC(Br)C1                                 -11.7                         -2.5
O=C1C=CCC(Br)C1 + methylamine (CN) → CN=C1C=CCC(Br)C1 + water (O)                    -1.9                          -0.9
O=C1C=CCC(Br)C1 + hydroxylamine (NO) → ON=C1C=CCC(Br)C1 + water (O)                  -12.5                         -10.9
COC1=CC(CO)C1 → C=C1C=C(OC)C1 + water (O)                                            6.9                           -4.3
COC1=CC(CO)C1 + chlorine (ClCl) → OCC1C=C(OCCl)C1 + hydrogen chloride (Cl)           -28.9                         -28.6
COC1=CC(CO)C1 → COC1=CC(C=O)C1 + hydrogen ([H][H])                                   17.1                          8.0
COC1=CC(CO)C1 + bromine (BrBr) → COC1(Br)CC(CO)C1Br                                  -29.5                         -18.3
Cc1cc(CN)no1 + chlorine (ClCl) → Cc1onc(CN)c1Cl + hydrogen chloride (Cl)             -26.1                         -25.9
Cc1cc(CN)no1 + methane (C) → methylamine (CN) + Cc1cc(C)on1                          3.4                           1.6
Cc1cc(CN)no1 + nitric acid (O[N+](=O)[O-]) → Cc1onc(CN)c1[N+](=O)[O-] + water (O)    -27.4                         -25.5
Cc1cc(CN)no1 + chlorine (ClCl) → Cc1cc(C(N)Cl)no1 + hydrogen chloride (Cl)           -32.7                         -31.9